Proton affinities, calculated (isolated molecules, 298.15 K, machine-learned potential, ±0.4 kcal/mol)

CN(C)C(F)Cl

| ion formed | atom | proton affinity (kcal/mol) |
| --- | --- | --- |
| C[NH+](C)C(F)Cl | N | 207.1 |

CP(C)C(F)Cl

| ion formed | atom | proton affinity (kcal/mol) |
| --- | --- | --- |
| C[PH+](C)C(F)Cl | P | 213.0 |

CSC(F)Cl

| ion formed | atom | proton affinity (kcal/mol) |
| --- | --- | --- |
| C[SH+]C(F)Cl | S | 183.9 |

FC(S)Cl

| ion formed | atom | proton affinity (kcal/mol) |
| --- | --- | --- |
| FC([SH2+])Cl | S | 170.5 |